Calculated geometry (gas phase, Å, at the energy minimum)

32
C11H18O3
H 1.456 -3.782 -0.376
C 1.671 3.208 0.303
H 0.698 -0.507 -3.362
H 0.092 -2.626 -2.176
H 0.721 -2.823 0.902
H 2.486 -2.774 0.675
H 2.077 4.187 0.514
C -1.109 -1.152 2.555
H -1.981 -0.181 -0.719
H -0.211 -1.197 3.181
C -1.822 0.726 -1.298
C -0.451 0.864 1.587
O -0.851 -0.474 1.347
O 2.166 -0.773 -0.822
C 1.528 -2.841 0.169
H -1.229 1.391 2.153
C -0.210 1.579 0.270
H -0.741 -1.741 -0.918
H -2.780 1.046 -1.704
C -0.838 0.520 -2.408
C 1.358 -1.674 -0.767
H 0.485 0.988 -0.330
C 0.389 2.927 0.526
H -0.287 3.681 0.915
H -1.424 -2.162 2.305
H 2.343 2.461 -0.100
H -0.774 1.325 -3.130
H -1.904 -0.660 3.121
C 0.097 -1.687 -1.613
C -0.004 -0.516 -2.537
O -1.426 1.796 -0.437
H 0.475 0.873 2.173
SMILES: C=C[C@@H](COC)OC/C=C\CC(C)=O